Electron affinities of radicals (calculated, isolated molecules, 298.15 K, ±2 kJ/mol):

radical: anion; electron affinity (kJ/mol)
[NH]c1ccc(P(=O)(O)O)cc1: [NH-]c1ccc(P(=O)(O)O)cc1; 231.7
Nc1ccc(P([O])(=O)O)cc1: Nc1ccc(P(=O)([O-])O)cc1; 404.4
[O]C(=O)Cc1ccc(O)cc1: O=C([O-])Cc1ccc(O)cc1; 341.4
O=C(O)[CH]c1ccc(O)cc1: O=C(O)[CH-]c1ccc(O)cc1; 186.1
[O]c1ccc(CC(=O)O)cc1: O=C(O)Cc1ccc([O-])cc1; 260.0